Conformers (calculated, isolated molecules, atoms numbered as in the SMILES, hydrogens last, ±0.004 eV)

CC(=O)O[C@H]1C[C@@H]([N+](=O)[O-])CC[C@@H]1O:

conformer,shape,energy above the lowest (eV)
1,C1-C2-O4-C5 178°; C2-O4-C5-C6 81°; C6-C7-N8-O9 -125°; C12-C13-O14-H27 -178°; O4 on C5 equatorial; N8 on C7 equatorial; O14 on C13 equatorial,0.000
2,C1-C2-O4-C5 -176°; C2-O4-C5-C6 150°; C6-C7-N8-O9 57°; C12-C13-O14-H27 -104°; O4 on C5 equatorial; N8 on C7 equatorial; O14 on C13 equatorial; hydrogen bond O14-H···O3 2.01 Å,0.015
3,C1-C2-O4-C5 179°; C2-O4-C5-C6 85°; C6-C7-N8-O9 58°; C12-C13-O14-H27 68°; O4 on C5 equatorial; N8 on C7 equatorial; O14 on C13 equatorial,0.092
4,C1-C2-O4-C5 -176°; C2-O4-C5-C6 168°; C6-C7-N8-O9 -109°; C12-C13-O14-H27 -174°; hydrogen bond O14-H···O3 1.98 Å,0.140
5,C1-C2-O4-C5 178°; C2-O4-C5-C6 -61°; C6-C7-N8-O9 -104°; C12-C13-O14-H27 -177°; O4 on C5 equatorial; N8 on C7 equatorial; O14 on C13 equatorial,0.153

CC(=O)[C@H](O)/C=C/C(=O)N(C)C:

conformer,shape,energy above the lowest (eV)
1,C1-C2-C4-O5 179°; C2-C4-O5-H17 2°; C2-C4-C6-C7 116°; C6-C7-C8-O9 5°; C7-C8-N10-C11 176°; hydrogen bond O5-H···O3 1.96 Å,0.000
2,C1-C2-C4-O5 178°; C2-C4-O5-H17 3°; C2-C4-C6-C7 117°; C6-C7-C8-O9 -9°; C7-C8-N10-C11 179°; hydrogen bond O5-H···O3 1.97 Å,0.004
3,C1-C2-C4-O5 177°; C2-C4-O5-H17 4°; C2-C4-C6-C7 -114°; C6-C7-C8-O9 -26°; C7-C8-N10-C11 178°; hydrogen bond O5-H···O3 1.97 Å,0.060
4,C1-C2-C4-O5 -176°; C2-C4-O5-H17 -1°; C2-C4-C6-C7 -110°; C6-C7-C8-O9 -126°; C7-C8-N10-C11 18°; hydrogen bond O5-H···O3 1.97 Å,0.088
5,C1-C2-C4-O5 -159°; C2-C4-O5-H17 -24°; C2-C4-C6-C7 14°; C6-C7-C8-O9 21°; C7-C8-N10-C11 16°; hydrogen bond O5-H···O3 2.08 Å,0.150

CC(=O)[C@H](O)/C=C\C(=O)N(C)C:

conformer,shape,energy above the lowest (eV)
1,C1-C2-C4-O5 178°; C2-C4-O5-H17 2°; C2-C4-C6-C7 -108°; C6-C7-C8-O9 32°; C7-C8-N10-C11 -176°; hydrogen bond O5-H···O3 1.95 Å,0.000
2,C1-C2-C4-O5 -28°; C2-C4-O5-H17 -68°; C2-C4-C6-C7 50°; C6-C7-C8-O9 44°; C7-C8-N10-C11 19°; hydrogen bond O5-H···O9 1.91 Å,0.011
3,C1-C2-C4-O5 -29°; C2-C4-O5-H17 170°; C2-C4-C6-C7 -165°; C6-C7-C8-O9 -29°; C7-C8-N10-C11 174°; hydrogen bond O5-H···O9 1.85 Å,0.024
4,C1-C2-C4-O5 -30°; C2-C4-O5-H17 170°; C2-C4-C6-C7 -166°; C6-C7-C8-O9 -27°; C7-C8-N10-C11 173°; hydrogen bond O5-H···O9 1.85 Å,0.025

COC(=O)c1cc(CC(=O)O)[nH]n1:

conformer,shape,energy above the lowest (eV)
1,C1-O2-C3-O4 0°; O2-C3-C5-C6 -179°; C6-C7-C8-C9 154°; C7-C8-C9-O10 26°; C8-C9-O11-H20 -176°; hydrogen bond N12-H···O10 2.15 Å,0.000
2,C1-O2-C3-O4 0°; O2-C3-C5-C6 180°; C6-C7-C8-C9 -180°; C7-C8-C9-O10 0°; C8-C9-O11-H20 180°; hydrogen bond N12-H···O10 2.07 Å,0.005
3,C1-O2-C3-O4 0°; O2-C3-C5-C6 0°; C6-C7-C8-C9 -155°; C7-C8-C9-O10 -27°; C8-C9-O11-H20 177°; hydrogen bond N12-H···O10 2.14 Å,0.039
4,C1-O2-C3-O4 0°; O2-C3-C5-C6 0°; C6-C7-C8-C9 -180°; C7-C8-C9-O10 -1°; C8-C9-O11-H20 180°; hydrogen bond N12-H···O10 2.08 Å,0.045
5,C1-O2-C3-O4 0°; O2-C3-C5-C6 179°; C6-C7-C8-C9 128°; C7-C8-C9-O10 -119°; C8-C9-O11-H20 -179°,0.074

CC(=O)OCS(N)(=O)=O:

conformer,shape,energy above the lowest (eV)
1,C1-C2-O4-C5 -178°; C2-O4-C5-S6 70°; O4-C5-S6-N7 -101°; C5-S6-N7-H15 54°; hydrogen bond N7-H···O3 2.15 Å,0.000
2,C1-C2-O4-C5 -176°; C2-O4-C5-S6 103°; O4-C5-S6-N7 -57°; C5-S6-N7-H15 -100°,0.042
3,C1-C2-O4-C5 173°; C2-O4-C5-S6 -101°; O4-C5-S6-N7 -66°; C5-S6-N7-H15 -117°,0.046
4,C1-C2-O4-C5 172°; C2-O4-C5-S6 -104°; O4-C5-S6-N7 -61°; C5-S6-N7-H15 66°,0.068
5,C1-C2-O4-C5 180°; C2-O4-C5-S6 -178°; O4-C5-S6-N7 -62°; C5-S6-N7-H15 112°,0.077

C[C@H](CCCO)OC(=O)CC1CCC1:

conformer,shape,energy above the lowest (eV)
1,C1-C2-C3-C4 177°; C2-C3-C4-C5 -180°; C3-C4-C5-O6 62°; C4-C5-O6-H25 -180°; C1-C2-O7-C8 -84°,0.000
2,C1-C2-C3-C4 179°; C2-C3-C4-C5 -177°; C3-C4-C5-O6 61°; C4-C5-O6-H25 67°; C1-C2-O7-C8 -82°,0.002
3,C1-C2-C3-C4 176°; C2-C3-C4-C5 179°; C3-C4-C5-O6 178°; C4-C5-O6-H25 60°; C1-C2-O7-C8 -81°,0.004
4,C1-C2-C3-C4 65°; C2-C3-C4-C5 174°; C3-C4-C5-O6 64°; C4-C5-O6-H25 -70°; C1-C2-O7-C8 -154°,0.012
5,C1-C2-C3-C4 176°; C2-C3-C4-C5 177°; C3-C4-C5-O6 63°; C4-C5-O6-H25 -71°; C1-C2-O7-C8 -82°,0.025